Isomers, calculated (gas phase, 298.15 K):

**C9H12O3Si (±0.6 kcal/mol)**

isomer: ΔH relative to the lowest isomer listed (kcal/mol)
COc1ccc(CO[SiH2]C=O)cc1: 68.8
C[Si](C)(C)C(=O)C(=O)c1ccco1: 65.8
O=C(OC[SiH3])OCc1ccccc1: 65.8
O=C(O)[C@@H]([SiH3])COc1ccccc1: 62.2
COc1ccc(C[SiH2]C(=O)O)cc1: 60.9
COC(=O)[SiH2]OCc1ccccc1: 44.0
O=C(O)[SiH2]OCCc1ccccc1: 33.2
Cc1ccc(CO[SiH2]C(=O)O)cc1: 31.7
CC(=O)OCO[SiH2]c1ccccc1: 29.4
Cc1ccc([SiH2]OCC(=O)O)cc1: 26.0
O=C(O)C[SiH2]OCc1ccccc1: 24.0
CC(=O)O[SiH2]OCc1ccccc1: 0.0

**C9H10N2O3 (±0.6 kcal/mol)**

CC(=O)Nc1cc(OC(C)=O)ccn1: 7.5
Nc1cccc(C(=O)NCC(=O)O)c1: 0.0

**C7H10O3 (±0.2 kcal/mol)**

CO[C@@H](C=O)/C=C\C(C)=O: 0.5
CO[C@@H](C=O)/C=C/C(C)=O: 0.0

**C9H19N3 (±0.2 kcal/mol)**

CC[C@@H]1CC[C@@]2(NN)CCN[C@H]12: 13.0
CC[C@@H]1CC[C@]2(NN)CCN[C@@H]12: 10.5
CC[C@@H]1CC[C@]2(NN)CCN[C@H]12: 1.0
CC[C@@H]1CC[C@@]2(NN)CCN[C@@H]12: 0.0

**C6H10 (±0.3 kcal/mol)**

CC(C)C1=CC1: 32.1
C#CCCCC: 15.6
C=C=CCCC: 14.7
CC=C=CCC: 13.1
CC#CCCC: 11.7
C=C(C)C1CC1 (isopropenylcyclopropane): 8.6
C=CC/C=C/C: 3.9
C=C/C=C/CC: 0.0

**C10H10ClNO (±0.2 kcal/mol)**

C=C[C@@H](O/C=C/Cl)c1ccncc1: 0.8
C=C[C@@H](O/C=C\Cl)c1ccncc1: 0.0

**C4H6N2OS (±0.4 kcal/mol)**

N#C[C@@H](S)CC(N)=O: 1.2
N#C[C@@H](CS)C(N)=O: 0.0

**C3H8O2 (±0.2 kcal/mol)**

CCCOO: 71.6
COCOC: 31.2
CCOCO: 18.3
CO[C@@H](C)O: 15.6
CCC(O)O: 5.6
CC(C)(O)O: 0.0